Geometry and vibrations (calculated, isolated molecules, Å, at the energy minimum):

**CP(C)/C=C\C=C=O, C6H9OP**

Vibrational wavenumbers, cm⁻¹: 29, 98, 104, 182, 188, 206, 222, 225, 283, 413, 521, 528, 640, 644, 688, 725, 737, 739, 831, 891, 921, 969, 984, 1053, 1126, 1235, 1315, 1325, 1332, 1420, 1467, 1468, 1477, 1482, 1638, 2179, 3025, 3027, 3112, 3114, 3119, 3130, 3130, 3157, 3197
Zero-point energy: 349 kJ/mol
Entropy at 298.15 K (vibrations below 60 cm^-1 counted as 60): 411.2 J/(mol K)
Rotational constants (GHz): 4.634, 0.658, 0.640

17
C6H9OP
C -0.355 -1.307 1.916
P -0.823 -0.114 0.597
C -0.939 1.405 1.626
C 0.811 0.158 -0.135
C 1.071 0.073 -1.452
C 0.091 -0.249 -2.475
C 0.413 -0.305 -3.754
O 0.692 -0.355 -4.879
H 0.517 -0.967 2.477
H -1.192 -1.428 2.603
H -0.136 -2.276 1.471
H -0.044 1.555 2.231
H -1.082 2.270 0.981
H -1.803 1.324 2.285
H 1.637 0.408 0.526
H 2.082 0.255 -1.798
H -0.941 -0.448 -2.223

**CS(=O)(=O)/C=C\C=C=O, C5H6O3S**

Vibrational wavenumbers, cm⁻¹: 26, 104, 116, 206, 212, 224, 269, 348, 388, 464, 523, 539, 584, 668, 674, 729, 745, 806, 974, 975, 984, 1065, 1130, 1175, 1257, 1326, 1352, 1369, 1435, 1460, 1462, 1651, 2186, 3059, 3158, 3164, 3175, 3207, 3213
Zero-point energy: 278 kJ/mol
Entropy at 298.15 K (vibrations below 60 cm^-1 counted as 60): 400.8 J/(mol K)
Rotational constants (GHz): 3.870, 0.652, 0.638

15
C5H6O3S
C -1.195 -0.053 -2.012
S 0.086 -0.924 -1.162
O 1.294 -0.161 -1.313
O 0.042 -2.289 -1.592
C -0.433 -0.880 0.504
C 0.065 -0.080 1.465
C 1.109 0.907 1.349
C 1.470 1.622 2.404
O 1.791 2.252 3.317
H -1.228 0.970 -1.649
H -2.139 -0.565 -1.852
H -0.925 -0.079 -3.066
H -1.208 -1.597 0.731
H -0.372 -0.197 2.450
H 1.644 1.073 0.426

**N#CC/C=C\C=C=O, C6H5NO**

Vibrational wavenumbers, cm⁻¹: 8, 72, 132, 175, 245, 348, 375, 518, 532, 559, 607, 641, 740, 922, 944, 977, 993, 1111, 1150, 1235, 1288, 1322, 1347, 1467, 1474, 1700, 2188, 2297, 3060, 3117, 3173, 3198, 3216
Zero-point energy: 246 kJ/mol
Entropy at 298.15 K (vibrations below 60 cm^-1 counted as 60): 377.0 J/(mol K)
Rotational constants (GHz): 7.001, 0.758, 0.725

13
C6H5NO
N 1.920 -2.252 -2.030
C 1.356 -1.278 -1.767
C 0.651 -0.040 -1.421
C 0.973 0.414 -0.026
C 0.097 0.497 0.983
C -1.314 0.149 0.926
C -2.098 0.293 1.981
O -2.785 0.420 2.905
H -0.416 -0.209 -1.555
H 0.946 0.721 -2.145
H 2.002 0.687 0.162
H 0.461 0.852 1.938
H -1.793 -0.255 0.048

**O=C=C/C=C\Br, C4H3BrO**

Vibrational wavenumbers, cm⁻¹: 86, 108, 193, 385, 510, 520, 610, 640, 688, 704, 923, 1057, 1134, 1230, 1309, 1403, 1661, 2187, 3174, 3208, 3248
Zero-point energy: 149 kJ/mol
Entropy at 298.15 K (vibrations below 60 cm^-1 counted as 60): 345.1 J/(mol K)
Rotational constants (GHz): 10.352, 0.811, 0.752

9
C4H3BrO
O 0.197 2.571 -1.843
C 0.297 1.550 -1.305
C 0.415 0.384 -0.695
C -0.417 0.026 0.434
C -0.359 -1.127 1.105
Br 0.849 -2.504 0.673
H 1.165 -0.291 -1.080
H -1.151 0.747 0.770
H -0.997 -1.356 1.941

**O=C=C/C=C\C(=O)O, C5H4O3**

Vibrational wavenumbers, cm⁻¹: 99, 105, 124, 286, 365, 411, 517, 573, 593, 599, 620, 749, 778, 817, 943, 981, 1002, 1151, 1178, 1240, 1356, 1436, 1512, 1612, 1726, 2145, 3179, 3192, 3238, 3779
Zero-point energy: 217 kJ/mol
Entropy at 298.15 K (vibrations below 60 cm^-1 counted as 60): 356.7 J/(mol K)
Rotational constants (GHz): 3.817, 1.676, 1.165

12
C5H4O3
O 0.195 -2.855 0.774
C 0.543 -1.889 0.250
C 1.254 -1.008 -0.478
C 1.007 0.368 -0.753
C -0.013 1.166 -0.356
C -1.060 0.635 0.472
O -1.103 -0.525 0.861
O -2.018 1.516 0.803
H 2.139 -1.468 -0.895
H 1.765 0.824 -1.378
H -0.058 2.200 -0.655
H -2.650 1.037 1.353

**O=C=C/C=C\C(F)(F)F, C5H3F3O**

Vibrational wavenumbers, cm⁻¹: 3, 87, 120, 208, 254, 297, 453, 509, 533, 540, 571, 645, 662, 739, 760, 838, 988, 1053, 1134, 1172, 1190, 1277, 1314, 1347, 1490, 1706, 2188, 3170, 3213, 3246
Zero-point energy: 190 kJ/mol
Entropy at 298.15 K (vibrations below 60 cm^-1 counted as 60): 382.4 J/(mol K)
Rotational constants (GHz): 4.640, 0.705, 0.685

12
C5H3F3O
O 2.397 2.671 1.340
C 1.603 1.994 0.840
C 0.691 1.226 0.265
C 0.639 -0.189 0.570
C -0.204 -1.121 0.105
C -1.320 -0.936 -0.859
F -1.471 0.325 -1.283
F -2.491 -1.308 -0.319
F -1.148 -1.697 -1.950
H 0.019 1.716 -0.420
H 1.385 -0.539 1.272
H -0.100 -2.142 0.441